# Bond dissociation enthalpy by substituent, computed (gas phase, 298.15 K, ±0.5 kcal/mol)

substituent,molecule,product,bond dissociation enthalpy (kcal/mol)
4-pyridyl,FC(F)(F)C=C=CCc1ccncc1,FC(F)(F)C=C=C[CH]c1ccncc1 + [H],82.1
H,CC=C=CC(F)(F)F,[CH2]C=C=CC(F)(F)F + [H],89.6
acetamido,CC(=O)NCC=C=CC(F)(F)F,CC(=O)N[CH]C=C=CC(F)(F)F + [H],80.3
tert-butyl,CC(C)(C)CC=C=CC(F)(F)F,CC(C)(C)[CH]C=C=CC(F)(F)F + [H],88.2
ethyl,CCCC=C=CC(F)(F)F,CC[CH]C=C=CC(F)(F)F + [H],86.4
chloro,FC(F)(F)C=C=CCCl,FC(F)(F)C=C=C[CH]Cl + [H],86.7
methoxymethyl,COCCC=C=CC(F)(F)F,COC[CH]C=C=CC(F)(F)F + [H],88.1

substituent,molecule,product,bond dissociation enthalpy (kcal/mol)
ethyl,CCCNCS(C)(=O)=O,CC[CH]NCS(C)(=O)=O + [H],91.4
acetyl,CC(=O)CNCS(C)(=O)=O,CC(=O)[CH]NCS(C)(=O)=O + [H],80.3
phenyl,CS(=O)(=O)CNCc1ccccc1,CS(=O)(=O)CN[CH]c1ccccc1 + [H],81.3
mercapto,CS(=O)(=O)CNCS,CS(=O)(=O)CN[CH]S + [H],91.4
dimethylamino,CN(C)CNCS(C)(=O)=O,CN(C)[CH]NCS(C)(=O)=O + [H],91.9
nitro,CS(=O)(=O)CNC[N+](=O)[O-],CS(=O)(=O)CN[CH][N+](=O)[O-] + [H],86.5
bromo,CS(=O)(=O)CNCBr,CS(=O)(=O)CN[CH]Br + [H],95.4
ethynyl,C#CCNCS(C)(=O)=O,C#C[CH]NCS(C)(=O)=O + [H],80.4

substituent,molecule,product,bond dissociation enthalpy (kcal/mol)
H,CC(F)CO,C[C](F)CO + [H],99.3
methoxy,COCC(F)CO,COC[C](F)CO + [H],99.3
methoxycarbonyl,COC(=O)CC(F)CO,COC(=O)C[C](F)CO + [H],99.1
dihydroxyboryl,OCC(F)CB(O)O,OC[C](F)CB(O)O + [H],95.8
tert-butyl,CC(C)(C)CC(F)CO,CC(C)(C)C[C](F)CO + [H],98.4
hydroxy,OCC(F)CO,OC[C](F)CO + [H],99.5
aminomethyl,NCCC(F)CO,NCC[C](F)CO + [H],96.3
trifluoromethyl,OCC(F)CC(F)(F)F,OC[C](F)CC(F)(F)F + [H],99.9